## Computed geometry and vibrations (gas phase, Å, at the energy minimum)

### N[C@@H]1Cc2cccc(NO)c2S1, C8H10N2OS

Vibrational wavenumbers, cm⁻¹: 69, 93, 112, 178, 219, 246, 306, 317, 349, 362, 381, 426, 503, 509, 535, 553, 585, 669, 719, 727, 766, 778, 852, 860, 896, 924, 976, 978, 991, 1057, 1078, 1108, 1122, 1163, 1181, 1228, 1249, 1276, 1308, 1328, 1345, 1393, 1411, 1449, 1474, 1506, 1514, 1631, 1641, 1666, 3042, 3109, 3116, 3184, 3201, 3228, 3494, 3502, 3586, 3825
Zero-point energy: 110.5 kcal/mol
Entropy at 298.15 K (vibrations below 60 cm^-1 counted as 60): 427.9 J/(mol K)
Rotational constants (GHz): 1.335, 0.677, 0.490

22
C8H10N2OS
N -2.0940 -2.2760 -0.4656
C -1.8916 -1.1019 -1.2698
C -0.4836 -1.0939 -1.8605
C 0.4151 -0.4581 -0.8366
C 1.7839 -0.6411 -0.6882
C 2.4597 0.0911 0.2830
C 1.7863 0.9974 1.0978
C 0.4128 1.1762 0.9592
N -0.3420 2.0140 1.8072
O 0.4641 3.0130 2.4157
C -0.2639 0.4340 -0.0095
S -1.9929 0.5036 -0.3280
H -2.9885 -2.2422 0.0043
H -1.3812 -2.3323 0.2528
H -2.6630 -1.0512 -2.0336
H -0.1854 -2.1092 -2.1176
H -0.4759 -0.4875 -2.7691
H 2.3146 -1.3379 -1.3221
H 3.5251 -0.0383 0.4093
H 2.3179 1.5725 1.8391
H -1.0473 2.5148 1.2796
H 0.3296 2.8530 3.3527

### N[C@@H]1Cc2cncc(S(=O)(=O)[C@]34CCNC[C@@H]3NCC4)c21, C14H20N4O2S

Vibrational wavenumbers, cm⁻¹: 32, 53, 63, 96, 124, 137, 175, 180, 186, 228, 232, 253, 268, 282, 301, 303, 318, 357, 368, 389, 405, 442, 448, 490, 493, 503, 527, 557, 577, 613, 622, 651, 668, 678, 755, 781, 796, 798, 855, 862, 876, 896, 917, 934, 938, 958, 961, 978, 986, 987, 1035, 1041, 1076, 1095, 1105, 1114, 1124, 1127, 1142, 1150, 1160, 1166, 1177, 1191, 1213, 1216, 1224, 1228, 1232, 1252, 1259, 1276, 1290, 1296, 1299, 1308, 1326, 1335, 1349, 1362, 1396, 1398, 1405, 1435, 1444, 1452, 1467, 1478, 1482, 1490, 1505, 1511, 1521, 1533, 1618, 1626, 1672, 2915, 3024, 3028, 3038, 3046, 3070, 3071, 3083, 3088, 3089, 3099, 3119, 3129, 3132, 3178, 3182, 3485, 3530, 3548, 3564
Zero-point energy: 216.3 kcal/mol
Entropy at 298.15 K (vibrations below 60 cm^-1 counted as 60): 561.7 J/(mol K)
Rotational constants (GHz): 0.511, 0.266, 0.240

41
C14H20N4O2S
N -2.8199 -1.2954 -1.7491
C -2.0763 -0.0598 -1.8233
C -2.1429 0.6615 -3.2200
C -0.6267 0.5519 -3.2480
C 0.5291 0.8215 -3.9577
N 1.7210 0.4160 -3.4866
C 1.7726 -0.2219 -2.3127
C 0.6568 -0.4819 -1.5076
S 0.8010 -1.3378 0.0240
O -0.4521 -2.0166 0.2270
O 2.0174 -2.1004 -0.0412
C 1.0883 -0.1118 1.3558
C 1.4991 -0.9055 2.5980
C 0.2868 -1.6037 3.2198
N -0.7905 -0.6439 3.4849
C -1.2851 0.0432 2.2868
C -0.0880 0.7836 1.7337
N -0.2443 1.6133 0.5515
C 1.1344 2.0449 0.2210
C 2.0579 0.9459 0.8093
C -0.5622 -0.0928 -2.0239
H -2.5415 -1.7976 -0.9138
H -2.5669 -1.8916 -2.5288
H -2.3541 0.5858 -0.9925
H -2.6620 0.0747 -3.9764
H -2.5507 1.6701 -3.2026
H 0.5442 1.3424 -4.9062
H 2.7507 -0.5575 -1.9919
H 1.9014 -0.1832 3.3116
H 2.2775 -1.6301 2.3661
H 0.5854 -2.0331 4.1756
H -0.0321 -2.4228 2.5689
H -1.5549 -1.1214 3.9411
H -2.0469 0.7593 2.5992
H -1.7153 -0.6233 1.5364
H 0.3007 1.3680 2.5852
H -0.8331 2.4140 0.7394
H 1.3757 3.0105 0.6715
H 1.2457 2.1372 -0.8585
H 2.7670 0.5525 0.0853
H 2.6327 1.3358 1.6489

### N[C@@H]1Cc2cncc(S(=O)(=O)[C@]34CCNC[C@H]3NCC4)c21, C14H20N4O2S

Vibrational wavenumbers, cm⁻¹: 30, 46, 54, 92, 95, 132, 136, 173, 184, 208, 228, 252, 264, 280, 288, 306, 320, 337, 385, 396, 403, 436, 451, 462, 501, 512, 532, 581, 603, 614, 645, 649, 716, 742, 754, 794, 796, 812, 843, 862, 871, 898, 916, 924, 945, 956, 961, 978, 986, 988, 1001, 1020, 1064, 1095, 1098, 1112, 1122, 1124, 1140, 1149, 1154, 1169, 1175, 1185, 1214, 1217, 1228, 1242, 1243, 1256, 1262, 1278, 1283, 1301, 1307, 1317, 1324, 1340, 1348, 1366, 1383, 1388, 1406, 1431, 1444, 1465, 1477, 1478, 1485, 1497, 1499, 1508, 1515, 1524, 1618, 1624, 1674, 2947, 2953, 3050, 3059, 3069, 3073, 3076, 3086, 3092, 3105, 3108, 3109, 3127, 3132, 3178, 3182, 3487, 3544, 3550, 3567
Zero-point energy: 216.4 kcal/mol
Entropy at 298.15 K (vibrations below 60 cm^-1 counted as 60): 568.8 J/(mol K)
Rotational constants (GHz): 0.486, 0.231, 0.229

41
C14H20N4O2S
N 1.8196 -3.7127 0.0505
C 0.4596 -3.2434 0.1451
C -0.6238 -4.2277 -0.4319
C -1.0451 -3.0892 -1.3464
C -1.9025 -2.6863 -2.3528
N -1.7737 -1.4649 -2.8999
C -0.8227 -0.6447 -2.4465
C 0.0574 -0.9578 -1.4007
S 1.3051 0.1652 -0.8697
O 2.3301 -0.6237 -0.2390
O 1.6415 0.9997 -1.9919
C 0.5575 1.1975 0.4122
C 0.1389 0.2857 1.5692
C -0.7736 1.0083 2.5465
N -1.9079 1.5400 1.8074
C -1.4707 2.6122 0.9285
C -0.5789 2.0673 -0.1846
N 0.0691 3.1846 -0.8602
C 1.2770 3.4957 -0.0752
C 1.6279 2.2488 0.7694
C -0.0761 -2.2235 -0.8642
H 2.0157 -4.0030 -0.9004
H 2.4497 -2.9430 0.2454
H 0.2552 -2.9492 1.1744
H -0.1806 -5.0810 -0.9427
H -1.3666 -4.5789 0.2810
H -2.6897 -3.3089 -2.7574
H -0.7374 0.3112 -2.9481
H -0.4220 -0.5648 1.1782
H 1.0290 -0.0977 2.0686
H -0.2175 1.7985 3.0732
H -1.1297 0.3017 3.2949
H -2.6128 1.8832 2.4445
H -0.9134 3.3907 1.4713
H -2.3320 3.0899 0.4664
H -1.2035 1.5062 -0.8799
H 0.3755 2.8615 -1.7675
H 2.0843 3.7645 -0.7515
H 1.0871 4.3498 0.5738
H 2.6335 1.8796 0.5734
H 1.5664 2.4589 1.8366

### N[C@@H]1Cc2nn[nH]c2CC[C@@H]1C(=O)O, C8H12N4O2

Vibrational wavenumbers, cm⁻¹: 51, 80, 128, 160, 228, 264, 290, 298, 321, 330, 376, 385, 439, 462, 517, 541, 582, 625, 643, 714, 729, 753, 792, 822, 876, 909, 924, 949, 982, 1010, 1018, 1046, 1072, 1084, 1091, 1137, 1178, 1186, 1219, 1226, 1244, 1262, 1278, 1307, 1321, 1332, 1361, 1376, 1393, 1413, 1414, 1430, 1480, 1492, 1496, 1500, 1530, 1646, 1654, 1816, 2995, 3011, 3037, 3042, 3052, 3087, 3101, 3107, 3285, 3499, 3585, 3661
Zero-point energy: 135.3 kcal/mol
Entropy at 298.15 K (vibrations below 60 cm^-1 counted as 60): 439.3 J/(mol K)
Rotational constants (GHz): 1.230, 0.537, 0.440

26
C8H12N4O2
N 2.4054 -1.1183 -0.7068
C 0.9813 -0.7551 -0.6025
C 0.8161 0.6663 -1.1326
C -0.6102 1.0640 -1.2788
N -1.0823 1.6608 -2.4108
N -2.3546 1.8952 -2.2722
N -2.6992 1.4440 -1.0566
C -1.6481 0.9132 -0.3923
C -1.7105 0.3359 0.9782
C -0.9561 -0.9882 1.1096
C 0.5560 -0.9523 0.8672
C 1.2618 -0.0126 1.8504
O 0.7061 0.4585 2.8085
O 2.5528 0.2216 1.6111
H 2.7680 -0.8776 -1.6200
H 2.5298 -2.1161 -0.5870
H 0.3530 -1.4146 -1.2098
H 1.2709 0.7341 -2.1222
H 1.3558 1.3630 -0.4860
H -3.6533 1.5294 -0.7536
H -1.3089 1.0452 1.7013
H -2.7542 0.1640 1.2470
H -1.1149 -1.3554 2.1225
H -1.3906 -1.7198 0.4243
H 0.9240 -1.9501 1.1393
H 2.8020 -0.2353 0.7718